Conformers (calculated, gas phase, atoms numbered as in the SMILES, hydrogens last, from a machine-learned potential, ±0.004 eV):

CN[C@@H]1C[C@@H](C(=O)N[C@@H]2CNCO2)c2ccsc2[C@@H]1O:

conformer	shape	energy above the lowest (eV)
1	C1-N2-C3-C4 -162°; C4-C5-C6-O7 -50°; C5-C6-N8-C9 -176°; C6-N8-C9-C10 -67°; C18-C19-O20-H39 -150°; hydrogen bond O20-H···N2 2.06 Å	0.000
2	C1-N2-C3-C4 -59°; C4-C5-C6-O7 -52°; C5-C6-N8-C9 -175°; C6-N8-C9-C10 -67°; C18-C19-O20-H39 -153°; hydrogen bond O20-H···N2 2.11 Å	0.072
3	C1-N2-C3-C4 -69°; C4-C5-C6-O7 40°; C5-C6-N8-C9 -166°; C6-N8-C9-C10 -80°; C18-C19-O20-H39 -86°; hydrogen bond O20-H···N2 2.12 Å	0.072
4	C1-N2-C3-C4 -86°; C4-C5-C6-O7 -53°; C5-C6-N8-C9 -176°; C6-N8-C9-C10 -67°; C18-C19-O20-H39 178°	0.084
5	C1-N2-C3-C4 -60°; C4-C5-C6-O7 33°; C5-C6-N8-C9 -168°; C6-N8-C9-C10 -70°; C18-C19-O20-H39 -153°; hydrogen bond O20-H···N2 2.10 Å	0.166

CN[C@@H]1C[C@@H](C(=O)N[C@H]2CNCO2)c2ccsc2[C@@H]1O:

conformer	shape	energy above the lowest (eV)
1	C1-N2-C3-C4 -84°; C4-C5-C6-O7 -53°; C5-C6-N8-C9 174°; C6-N8-C9-C10 77°; C18-C19-O20-H39 176°	0.000
2	C1-N2-C3-C4 -65°; C4-C5-C6-O7 38°; C5-C6-N8-C9 -161°; C6-N8-C9-C10 -50°; C18-C19-O20-H39 -35°; hydrogen bond N11-H···O7 2.11 Å	0.036
3	C1-N2-C3-C4 -61°; C4-C5-C6-O7 41°; C5-C6-N8-C9 -165°; C6-N8-C9-C10 -48°; C18-C19-O20-H39 -155°; hydrogen bond N11-H···O7 2.13 Å; hydrogen bond O20-H···N2 2.13 Å	0.058
4	C1-N2-C3-C4 -61°; C4-C5-C6-O7 36°; C5-C6-N8-C9 178°; C6-N8-C9-C10 66°; C18-C19-O20-H39 -154°; hydrogen bond O20-H···N2 2.12 Å	0.117
5	C1-N2-C3-C4 -174°; C4-C5-C6-O7 56°; C5-C6-N8-C9 174°; C6-N8-C9-C10 65°; C18-C19-O20-H39 39°	0.150

CN[C@@H]1C[C@@H](C(=O)N[C@H]2CNCO2)c2ccsc2[C@H]1O:

conformer	shape	energy above the lowest (eV)
1	C1-N2-C3-C4 -159°; C4-C5-C6-O7 45°; C5-C6-N8-C9 -162°; C6-N8-C9-C10 -49°; C18-C19-O20-H39 41°; hydrogen bond N11-H···O7 2.11 Å	0.000
2	C1-N2-C3-C4 44°; C4-C5-C6-O7 17°; C5-C6-N8-C9 -165°; C6-N8-C9-C10 -51°; C18-C19-O20-H39 162°; hydrogen bond N11-H···O7 2.13 Å; hydrogen bond O20-H···N2 2.27 Å	0.014
3	C1-N2-C3-C4 -77°; C4-C5-C6-O7 23°; C5-C6-N8-C9 178°; C6-N8-C9-C10 73°; C18-C19-O20-H39 -81°	0.078
4	C1-N2-C3-C4 -60°; C4-C5-C6-O7 -87°; C5-C6-N8-C9 178°; C6-N8-C9-C10 66°; C18-C19-O20-H39 -168°	0.082
5	C1-N2-C3-C4 -61°; C4-C5-C6-O7 -86°; C5-C6-N8-C9 -167°; C6-N8-C9-C10 -61°; C18-C19-O20-H39 -52°	0.096

CN[C@@H]1C[C@H](C(=O)N[C@@H]2CNCO2)c2ccsc2[C@@H]1O:

conformer	shape	energy above the lowest (eV)
1	C1-N2-C3-C4 -162°; C4-C5-C6-O7 95°; C5-C6-N8-C9 -172°; C6-N8-C9-C10 -154°; C18-C19-O20-H39 -154°; hydrogen bond O20-H···N2 2.10 Å	0.000
2	C1-N2-C3-C4 -161°; C4-C5-C6-O7 85°; C5-C6-N8-C9 -179°; C6-N8-C9-C10 -67°; C18-C19-O20-H39 -153°; hydrogen bond O20-H···N2 2.09 Å	0.009
3	C1-N2-C3-C4 -59°; C4-C5-C6-O7 91°; C5-C6-N8-C9 -173°; C6-N8-C9-C10 -154°; C18-C19-O20-H39 -156°; hydrogen bond O20-H···N2 2.13 Å	0.064
4	C1-N2-C3-C4 -62°; C4-C5-C6-O7 85°; C5-C6-N8-C9 -179°; C6-N8-C9-C10 -76°; C18-C19-O20-H39 57°	0.092